**Computed tautomers (isolated molecules, 298.15 K, from a machine-learned potential, ±0.02 eV)**

{"tautomer_a": "CCC=C(N)c1ccc(C)cc1", "tautomer_b": "CCCC(=N)c1ccc(C)cc1", "delta_h_a_to_b_ev": -0.110, "delta_g_a_to_b_ev": -0.096}
{"tautomer_a": "C=c1ccc(=C(N)CCC)cc1", "tautomer_b": "CCCC(=N)c1ccc(C)cc1", "delta_h_a_to_b_ev": -0.908, "delta_g_a_to_b_ev": -0.921}
{"tautomer_a": "COC(=O)CN=C(O)NCCN", "tautomer_b": "COC(=O)CNC(=O)NCCN", "delta_h_a_to_b_ev": -0.646, "delta_g_a_to_b_ev": -0.697}
{"tautomer_a": "COC(O)=CNC(=O)NCCN", "tautomer_b": "COC(=O)CNC(=O)NCCN", "delta_h_a_to_b_ev": -1.021, "delta_g_a_to_b_ev": -1.033}
{"tautomer_a": "COC(O)=CN=C(O)NCCN", "tautomer_b": "COC(=O)CNC(=O)NCCN", "delta_h_a_to_b_ev": -1.665, "delta_g_a_to_b_ev": -1.699}
{"tautomer_a": "COC(=O)CNC(O)=NCCN", "tautomer_b": "COC(=O)CNC(=O)NCCN", "delta_h_a_to_b_ev": -0.539, "delta_g_a_to_b_ev": -0.599}
{"tautomer_a": "C=CCN=C(O)OCC=C", "tautomer_b": "C=CCNC(=O)OCC=C", "delta_h_a_to_b_ev": -0.821, "delta_g_a_to_b_ev": -0.814}
{"tautomer_a": "C=C(O)ON1CCOC(S(C)(=O)=O)C1", "tautomer_b": "CC(=O)ON1CCOC(S(C)(=O)=O)C1", "delta_h_a_to_b_ev": -1.026, "delta_g_a_to_b_ev": -1.066}
{"tautomer_a": "C=C(O)c1cccc(Cl)c1C(C)=O", "tautomer_b": "CC(=O)c1cccc(Cl)c1C(C)=O", "delta_h_a_to_b_ev": -0.502, "delta_g_a_to_b_ev": -0.513}
{"tautomer_a": "C=C(O)c1c(Cl)cccc1C(C)=O", "tautomer_b": "CC(=O)c1cccc(Cl)c1C(C)=O", "delta_h_a_to_b_ev": -0.545, "delta_g_a_to_b_ev": -0.538}
{"tautomer_a": "C=C(O)c1cccc(Cl)c1C(=C)O", "tautomer_b": "CC(=O)c1cccc(Cl)c1C(C)=O", "delta_h_a_to_b_ev": -0.997, "delta_g_a_to_b_ev": -1.033}